Computed electron affinities of radicals (gas phase, 298.15 K, ±2 kJ/mol)

radical: anion, electron affinity (kJ/mol)
- CC(C)CC(C)[O]: CC(C)CC(C)[O-], 194
- CC(C)CC(C)OS([O])(=O)=O: CC(C)CC(C)OS(=O)(=O)[O-], 463
- C[C](CC(C)C)S(C)(=O)=O: C[C-](CC(C)C)S(C)(=O)=O, 172
- [CH2]S(=O)(=O)C(C)CC(C)C: [CH2-]S(=O)(=O)C(C)CC(C)C, 221